Conformers, computed (isolated molecules, atoms numbered as in the SMILES, hydrogens last, from a machine-learned potential, ±0.1 kcal/mol):

C#C[C@@H]1CCC[C@@H]1C[C@@H]1SCCC[C@H]1NC(=O)CC(C)C:

conformer: shape | relative energy (kcal/mol)
1: C6-C7-C8-C9 152°; C7-C8-C9-S10 -177°; C13-C14-N15-C16 -84°; C14-N15-C16-O17 -5°; N15-C16-C18-C19 -110°; C8 on C9 axial; N15 on C14 axial | 0.00
2: C6-C7-C8-C9 62°; C7-C8-C9-S10 -95°; C13-C14-N15-C16 -80°; C14-N15-C16-O17 -4°; N15-C16-C18-C19 128°; C8 on C9 axial; N15 on C14 axial | 0.35
3: C6-C7-C8-C9 -69°; C7-C8-C9-S10 -166°; C13-C14-N15-C16 -116°; C14-N15-C16-O17 10°; N15-C16-C18-C19 104°; C8 on C9 axial; N15 on C14 axial | 2.01
4: C6-C7-C8-C9 -176°; C7-C8-C9-S10 -57°; C13-C14-N15-C16 -119°; C14-N15-C16-O17 1°; N15-C16-C18-C19 75° | 3.17

C#C[C@@H]1CCC[C@@H]1C[C@H]1SCCC[C@@H]1NC(=O)CC(C)C:

1: C6-C7-C8-C9 -173°; C7-C8-C9-S10 179°; C13-C14-N15-C16 81°; C14-N15-C16-O17 4°; N15-C16-C18-C19 120°; C8 on C9 axial; N15 on C14 axial | 0.00
2: C6-C7-C8-C9 -172°; C7-C8-C9-S10 178°; C13-C14-N15-C16 93°; C14-N15-C16-O17 -2°; N15-C16-C18-C19 -121°; C8 on C9 axial; N15 on C14 axial | 0.20
3: C6-C7-C8-C9 -170°; C7-C8-C9-S10 177°; C13-C14-N15-C16 138°; C14-N15-C16-O17 -12°; N15-C16-C18-C19 -112°; C8 on C9 axial; N15 on C14 axial | 0.67
4: C6-C7-C8-C9 62°; C7-C8-C9-S10 65°; C13-C14-N15-C16 75°; C14-N15-C16-O17 7°; N15-C16-C18-C19 70°; C8 on C9 axial; N15 on C14 axial | 1.11
5: C6-C7-C8-C9 63°; C7-C8-C9-S10 67°; C13-C14-N15-C16 155°; C14-N15-C16-O17 -10°; N15-C16-C18-C19 134°; C8 on C9 axial; N15 on C14 axial | 1.55

C#C[C@@H]1CCC[C@H]1C[C@@H]1SCCC[C@H]1NC(=O)CC(C)C:

1: C6-C7-C8-C9 -72°; C7-C8-C9-S10 77°; C13-C14-N15-C16 -110°; C14-N15-C16-O17 0°; N15-C16-C18-C19 -139°; C8 on C9 equatorial; N15 on C14 equatorial | 0.00
2: C6-C7-C8-C9 -58°; C7-C8-C9-S10 -60°; C13-C14-N15-C16 -129°; C14-N15-C16-O17 -2°; N15-C16-C18-C19 129°; C8 on C9 equatorial; N15 on C14 equatorial | 1.25
3: C6-C7-C8-C9 -59°; C7-C8-C9-S10 -62°; C13-C14-N15-C16 -91°; C14-N15-C16-O17 -2°; N15-C16-C18-C19 109°; C8 on C9 equatorial; N15 on C14 equatorial | 1.46
4: C6-C7-C8-C9 176°; C7-C8-C9-S10 -93°; C13-C14-N15-C16 -82°; C14-N15-C16-O17 -3°; N15-C16-C18-C19 127°; C8 on C9 axial; N15 on C14 axial | 1.75
5: C6-C7-C8-C9 -175°; C7-C8-C9-S10 -129°; C13-C14-N15-C16 61°; C14-N15-C16-O17 -1°; N15-C16-C18-C19 126°; C8 on C9 equatorial; N15 on C14 equatorial | 3.47

C#C[C@@H]1CCC[C@@H]1CCc1cccc(CCc2ccccc2)c1:

1: C6-C7-C8-C9 79°; C7-C8-C9-C10 -66°; C8-C9-C10-C11 102°; C13-C14-C15-C16 -94°; C14-C15-C16-C17 -65° | 0.00
2: C6-C7-C8-C9 79°; C7-C8-C9-C10 61°; C8-C9-C10-C11 -119°; C13-C14-C15-C16 102°; C14-C15-C16-C17 -58° | 0.44
3: C6-C7-C8-C9 -180°; C7-C8-C9-C10 -57°; C8-C9-C10-C11 114°; C13-C14-C15-C16 -96°; C14-C15-C16-C17 -179° | 0.90
4: C6-C7-C8-C9 63°; C7-C8-C9-C10 179°; C8-C9-C10-C11 95°; C13-C14-C15-C16 85°; C14-C15-C16-C17 63° | 1.03
5: C6-C7-C8-C9 65°; C7-C8-C9-C10 62°; C8-C9-C10-C11 -111°; C13-C14-C15-C16 92°; C14-C15-C16-C17 -179° | 2.18

C#C[C@@H]1CCC[C@@H]1N(C)[C@@]12CCCC[C@H]1SCSC2:

1: C6-C7-N8-C9 -62°; C7-N8-C10-C11 -161° | 0.00
2: C6-C7-N8-C9 -27°; C7-N8-C10-C11 63° | 1.12
3: C6-C7-N8-C9 -43°; C7-N8-C10-C11 -176° | 5.56

C#C[C@@H]1CCC[C@@H]1N(C)[C@]12CCCC[C@@H]1SCSC2:

1: C6-C7-N8-C9 -23°; C7-N8-C10-C11 -179° | 0.00
2: C6-C7-N8-C9 -44°; C7-N8-C10-C11 167° | 0.21
3: C6-C7-N8-C9 -62°; C7-N8-C10-C11 -50° | 0.80
4: C6-C7-N8-C9 -35°; C7-N8-C10-C11 -56° | 2.66
5: C6-C7-N8-C9 -171°; C7-N8-C10-C11 -76° | 2.96